## Computed proton affinities (isolated molecules, 298.15 K, ±0.5 kcal/mol)

### C=CCc1onnc1F

| ion formed | atom | proton affinity (kcal/mol) |
| --- | --- | --- |
| C=CCc1on[nH+]c1F | N | 188.8 |
| C=CCc1o[nH+]nc1F | N | 186.2 |

### C=CCc1sncc1C

| ion formed | atom | proton affinity (kcal/mol) |
| --- | --- | --- |
| C=CCc1s[nH+]cc1C | N | 218.3 |

### C=CN(C)CC1COC2NC2SC1

| ion formed | atom | proton affinity (kcal/mol) |
| --- | --- | --- |
| C=C[NH+](C)CC1COC2NC2SC1 | N | 231.1 |
| C=CN(C)CC1COC2[NH2+]C2SC1 | N | 223.5 |
| C=CN(C)CC1COC2NC2[SH+]C1 | S | 205.2 |

### C=CN(N)c1cnoc1

| ion formed | atom | proton affinity (kcal/mol) |
| --- | --- | --- |
| C=CN(N)c1c[nH+]oc1 | N | 210.0 |
| C=CN([NH3+])c1cnoc1 | N | 200.9 |
| C=C[NH+](N)c1cnoc1 | N | 199.8 |

### C=CN(N)c1nnon1

| ion formed | atom | proton affinity (kcal/mol) |
| --- | --- | --- |
| C=CN(N)c1nno[nH+]1 | N | 196.1 |
| C=CN([NH3+])c1nnon1 | N | 192.7 |
| C=CN(N)c1non[nH+]1 | N | 192.1 |
| C=C[NH+](N)c1nnon1 | N | 184.6 |
| C=CN(N)c1n[nH+]on1 | N | 177.7 |

### C=CN(O)c1cc2nncnc2cc1C(=O)Nc1ccnnn1

| ion formed | atom | proton affinity (kcal/mol) |
| --- | --- | --- |
| C=CN(O)c1cc2nncnc2cc1C(=O)Nc1ccnn[nH+]1 | N | 221.5 |
| C=CN(O)c1cc2nncnc2cc1C(=O)Nc1cc[nH+]nn1 | N | 220.7 |
| C=CN(O)c1cc2nncnc2cc1C(=O)Nc1ccn[nH+]n1 | N | 219.4 |
| C=CN(O)c1cc2[nH+]ncnc2cc1C(=O)Nc1ccnnn1 | N | 219.0 |
| C=CN(O)c1cc2n[nH+]cnc2cc1C(=O)Nc1ccnnn1 | N | 217.2 |
| C=CN(O)c1cc2nncnc2cc1C(=[OH+])Nc1ccnnn1 | O | 212.2 |
| C=C[NH+](O)c1cc2nncnc2cc1C(=O)Nc1ccnnn1 | N | 208.1 |
| C=CN(O)c1cc2nnc[nH+]c2cc1C(=O)Nc1ccnnn1 | N | 206.9 |

### C=CN(O)c1nnns1

| ion formed | atom | proton affinity (kcal/mol) |
| --- | --- | --- |
| C=CN(O)c1[nH+]nns1 | N | 208.4 |
| C=CN(O)c1n[nH+]ns1 | N | 206.6 |
| C=CN(O)c1nn[nH+]s1 | N | 203.8 |
| C=C[NH+](O)c1nnns1 | N | 182.9 |

### C=CN(OC=CF)C1CCC1S

| ion formed | atom | proton affinity (kcal/mol) |
| --- | --- | --- |
| C=C[NH+](OC=CF)C1CCC1S | N | 213.1 |
| C=CN(OC=CF)C1CCC1[SH2+] | S | 195.3 |

### C=CN(c1ccccn1)C1CCNc2nnoc21

| ion formed | atom | proton affinity (kcal/mol) |
| --- | --- | --- |
| C=CN(c1cccc[nH+]1)C1CCNc2nnoc21 | N | 228.0 |
| C=C[NH+](c1ccccn1)C1CCNc2nnoc21 | N | 215.8 |
| C=CN(c1ccccn1)C1CCNc2[nH+]noc21 | N | 211.4 |

### C=CN(c1cnc(NC)c(OC)n1)C(F)(F)c1nnc(N(C)C)[nH]1

| ion formed | atom | proton affinity (kcal/mol) |
| --- | --- | --- |
| C=CN(c1cnc(NC)c(OC)n1)C(F)(F)c1n[nH+]c(N(C)C)[nH]1 | N | 237.0 |
| C=CN(c1cnc(NC)c(OC)n1)C(F)(F)c1[nH]c(N(C)C)n[nH+]1 | N | 236.6 |
| C=CN(c1cnc(NC)c(OC)[nH+]1)C(F)(F)c1nnc(N(C)C)[nH]1 | N | 236.0 |
| C=CN(c1c[nH+]c(NC)c(OC)n1)C(F)(F)c1nnc(N(C)C)[nH]1 | N | 229.6 |
| C=CN(c1cnc([NH2+]C)c(OC)n1)C(F)(F)c1nnc(N(C)C)[nH]1 | N | 219.0 |
| C=C[NH+](c1cnc(NC)c(OC)n1)C(F)(F)c1nnc(N(C)C)[nH]1 | N | 218.9 |
| C=CN(c1cnc(NC)c(OC)n1)C(F)(F)c1nnc([NH+](C)C)[nH]1 | N | 212.4 |